Distorted molecules, calculated positions (nm) and forces (kJ/mol/nm, ±9). Atoms in the order of the SMILES, hydrogens last

CC(F)F

Energy above the relaxed shape: 63.3 kJ/mol

atom,x (nm),y (nm),z (nm),Fx (kJ/mol/nm),Fy (kJ/mol/nm),Fz (kJ/mol/nm)
C1,-0.0764,-0.0074,0.0174,735,791,-1272
C2,0.0686,0.0186,-0.0326,-1485,-5841,8517
F3,0.1252,-0.1094,-0.0453,-212,1292,-784
F4,0.1361,0.0695,0.0798,-274,307,-1481
H5,-0.1219,0.0892,0.0370,-173,16,34
H6,-0.0810,-0.0686,0.1070,466,50,-112
H7,-0.1303,-0.0569,-0.0631,-152,0,33
H8,0.0814,0.0725,-0.1107,1095,3385,-4934

Bond to hydrogen, length, relaxed length, force on H away from its neighbour:
C1–H5 0.1086 0.1086 93
C1–H6 0.1086 0.1086 -140
C1–H7 0.1088 0.1088 51
C2–H8 0.0958 0.1088 6076

C=C[C@H]1CC[C@@H]1c1ccc(N)cc1

Energy above the relaxed shape: 152.9 kJ/mol

atom,x (nm),y (nm),z (nm),Fx (kJ/mol/nm),Fy (kJ/mol/nm),Fz (kJ/mol/nm)
C1,0.2489,-0.0883,-0.2411,154,-196,-885
C2,0.2477,0.0132,-0.1540,328,28,-2100
C3,0.2059,0.0074,-0.0177,-1273,-4500,1203
C4,0.2915,0.0577,0.0933,1609,1218,570
C5,0.1678,0.0963,0.1713,-762,3107,-283
C6,0.0894,0.0884,0.0384,-1288,-1363,-126
C7,-0.0556,0.0350,0.0266,3122,4744,-1054
C8,-0.0880,-0.0725,0.0896,-4529,-6455,1629
C9,-0.2211,-0.1331,0.0838,-389,5161,-2163
C10,-0.3257,-0.0495,0.0164,2233,-3606,1768
N11,-0.4559,-0.1016,0.0107,406,358,144
C12,-0.2827,0.0679,-0.0418,-1121,225,-304
C13,-0.1528,0.1106,-0.0358,539,1358,-935
H14,0.2238,-0.1916,-0.2165,-60,369,158
H15,0.2760,-0.0706,-0.3472,-89,-111,860
H16,0.2790,0.1076,-0.1960,8,441,138
H17,0.1797,-0.1064,0.0013,462,1813,-107
H18,0.3405,0.1494,0.0536,189,-556,566
H19,0.3602,-0.0099,0.1465,24,353,-563
H20,0.1402,0.0211,0.2370,-652,-1369,1255
H21,0.1596,0.1985,0.2239,374,-1573,-644
H22,0.0946,0.1770,-0.0155,-90,2121,-569
H23,-0.0219,-0.1414,0.1325,1441,-341,763
H24,-0.2522,-0.2243,0.1231,41,-1346,781
H25,-0.4661,-0.2023,0.0264,126,912,-327
H26,-0.5114,-0.0620,-0.0630,-218,-301,-37
H27,-0.3564,0.1242,-0.0955,-184,435,-210
H28,-0.1228,0.2061,-0.0859,-400,-926,472

Bond to hydrogen, length, relaxed length, force on H away from its neighbour:
C1–H14 0.1091 0.1082 -300
C1–H15 0.1109 0.1081 -862
C2–H16 0.1080 0.1087 334
C3–H17 0.1183 0.1092 -1863
C4–H18 0.1113 0.1091 -577
C4–H19 0.1101 0.1087 -474
C5–H20 0.1036 0.1090 1963
C5–H21 0.1152 0.1088 -1716
C6–H22 0.1038 0.1093 2101
C8–H23 0.1047 0.1084 1447
C9–H24 0.1041 0.1082 1462
N11–H25 0.1024 0.1006 -959
N11–H26 0.1004 0.1006 29
C12–H27 0.1072 0.1082 460
C13–H28 0.1119 0.1082 -1108

C#CC(=N)COc1ccccc1

Energy above the relaxed shape: 1145.5 kJ/mol

atom,x (nm),y (nm),z (nm),Fx (kJ/mol/nm),Fy (kJ/mol/nm),Fz (kJ/mol/nm)
C1,0.3862,-0.2250,0.1185,7116,-7577,3736
C2,0.3127,-0.1528,0.0710,-7315,10080,-3005
C3,0.2281,-0.0091,0.0500,1280,-3702,-5362
N4,0.2460,0.0421,-0.0705,-316,-302,2171
C5,0.1133,0.0021,0.1385,1000,2477,2745
O6,0.0273,0.1368,0.0873,3854,-2883,2991
C7,-0.0648,0.0872,0.0086,98,-5180,-513
C8,-0.0671,-0.0486,-0.0273,-8313,5899,-1413
C9,-0.2152,-0.0763,-0.1052,25625,-24126,4600
C10,-0.2836,0.0041,-0.1190,-20349,26826,-3336
C11,-0.2842,0.1563,-0.0764,12387,-14016,4619
C12,-0.1667,0.1768,-0.0134,-3013,-981,-1908
H13,0.4602,-0.3039,0.1468,-1284,1301,-349
H14,0.1755,0.1147,-0.0982,666,-641,946
H15,0.1725,0.0380,0.2309,-1622,-31,-654
H16,0.0684,-0.1017,0.1705,-13,2388,-1085
H17,-0.0190,-0.1298,-0.0455,3970,-4119,-130
H18,-0.1984,-0.1706,-0.1695,-940,1264,1279
H19,-0.3497,0.0044,-0.1925,-3537,-817,-2853
H20,-0.3427,0.2120,-0.1051,-10381,9654,-4520
H21,-0.1578,0.2628,0.0320,1087,4487,2042

Bond to hydrogen, length, relaxed length, force on H away from its neighbour:
C1–H13 0.1118 0.1063 -1856
N4–H14 0.1049 0.1022 -1141
C5–H15 0.1155 0.1090 -1365
C5–H16 0.1175 0.1092 -2399
C8–H17 0.0961 0.1080 5491
C9–H18 0.1154 0.1081 -1883
C10–H19 0.0989 0.1080 4484
C11–H20 0.0857 0.1081 14870
C12–H21 0.0977 0.1080 5000

OCCC/C=C\C1CC1

Energy above the relaxed shape: 97.2 kJ/mol

atom,x (nm),y (nm),z (nm),Fx (kJ/mol/nm),Fy (kJ/mol/nm),Fz (kJ/mol/nm)
O1,-0.1266,-0.1750,-0.0993,1875,-3007,319
C2,-0.0623,-0.0892,-0.1906,453,909,94
C3,-0.1423,0.0359,-0.1971,-877,596,2930
C4,-0.1439,0.1149,-0.0609,761,-3469,-79
C5,-0.0122,0.1667,-0.0271,1916,1616,840
C6,0.0799,0.1152,0.0586,-1064,-1059,-79
C7,0.0671,-0.0165,0.1320,-2252,174,-860
C8,0.1863,-0.1016,0.1533,1975,-487,-251
C9,0.1277,-0.0338,0.2734,176,2137,-141
H10,-0.0670,-0.2604,-0.0967,-1913,2433,78
H11,0.0421,-0.0659,-0.1600,-505,-222,-160
H12,-0.0646,-0.1294,-0.2889,344,-719,-883
H13,-0.2444,0.0200,-0.2221,-895,-750,-166
H14,-0.1140,0.1082,-0.2639,1421,1249,-2081
H15,-0.1799,0.0461,0.0165,62,93,-91
H16,-0.2130,0.1895,-0.0672,-1746,2093,-270
H17,0.0113,0.2679,-0.0703,-38,-1070,313
H18,0.1723,0.1654,0.0774,432,486,-62
H19,-0.0335,-0.0700,0.1059,2034,810,773
H20,0.2886,-0.0690,0.1165,-1451,-199,435
H21,0.1749,-0.2101,0.1459,-66,392,67
H22,0.1766,0.0625,0.3162,-734,-1936,-799
H23,0.0687,-0.0905,0.3434,93,-71,74

Bond to hydrogen, length, relaxed length, force on H away from its neighbour:
O1–H10 0.1042 0.0957 -3087
C2–H11 0.1113 0.1093 -564
C2–H12 0.1062 0.1093 1082
C3–H13 0.1063 0.1092 1011
C3–H14 0.1024 0.1092 2632
C4–H15 0.1096 0.1090 -143
C4–H16 0.1019 0.1092 2733
C5–H17 0.1125 0.1085 -1090
C6–H18 0.1068 0.1086 591
C7–H19 0.1169 0.1079 -2294
C8–H20 0.1135 0.1081 -1506
C8–H21 0.1093 0.1079 -387
C9–H22 0.1162 0.1079 -2208
C9–H23 0.1077 0.1079 35